Calculated positions (Å), relaxed molecules. Atoms in no particular order

20
C8H10FN
H 2.026 -1.437 2.933
H -2.083 -0.328 -1.086
C -1.450 0.475 -0.710
H -0.704 -2.100 -0.300
C -0.498 -0.060 0.325
H 0.688 0.658 -3.251
H 0.895 -2.981 1.360
C 0.143 0.800 1.218
C -0.741 1.098 -1.902
C 1.324 -1.055 2.205
N 0.216 0.232 -2.468
H -2.095 1.238 -0.276
H -0.063 1.861 1.171
C 1.048 0.307 2.151
H -1.459 1.393 -2.666
C 0.691 -1.921 1.322
H 1.536 0.987 2.834
H 0.900 -0.060 -1.783
F -0.160 2.313 -1.463
C -0.213 -1.424 0.388

Bonds of each atom but hydrogen, with their lengths:
C3: H2 1.089, C5 1.505, C9 1.520, H12 1.089
C5: C3 1.505, C8 1.396, C20 1.395
C8: C5 1.396, H13 1.082, C14 1.390
C9: C3 1.520, N11 1.409, H15 1.089, F19 1.417
C10: H1 1.081, C14 1.391, C16 1.389
N11: H6 1.009, C9 1.409, H18 1.011
C14: C8 1.390, C10 1.391, H17 1.080
C16: H7 1.080, C10 1.389, C20 1.392
F19: C9 1.417
C20: H4 1.082, C5 1.395, C16 1.392

Aromatic bonds: C5:C8, C5:C20, C8:C14, C10:C14, C10:C16, C16:C20

SMILES: N[C@H](F)Cc1ccccc1

Atoms in the order of the SMILES: N11, C9, F19, C3, C5, C20, C16, C10, C14, C8

27
C11H13NO2
C -0.464 0.863 -0.323
C 0.393 -0.141 -0.167
O -1.624 0.701 -1.016
C 3.584 -1.786 2.899
C 1.340 -2.631 3.027
H -1.850 2.728 -1.237
H 3.902 -0.205 1.466
C -3.852 1.924 -3.469
N -1.072 1.989 -2.981
H 0.236 -1.124 -0.591
C 0.935 -1.732 2.043
H 2.963 -3.363 4.223
H -4.003 1.213 -1.496
O 1.562 0.060 0.527
H -1.082 1.154 -3.552
H 4.613 -1.801 3.230
C -3.367 1.624 -2.268
C 3.198 -0.890 1.915
C -1.941 1.832 -1.861
H -0.097 -1.691 1.727
C 1.873 -0.869 1.488
H -3.220 2.348 -4.236
H -0.122 2.164 -2.687
H -0.279 1.838 0.119
H 0.611 -3.301 3.460
C 2.659 -2.665 3.458
H -4.894 1.760 -3.700

Bonds of each atom but hydrogen, with their lengths:
C1: C2 1.329, O3 1.361, H24 1.086
C2: C1 1.329, H10 1.082, O14 1.374
O3: C1 1.361, C19 1.447
C4: H16 1.081, C18 1.386, C26 1.393
C5: C11 1.393, H25 1.081, C26 1.388
C8: C17 1.330, H22 1.081, H27 1.080
N9: H15 1.012, C19 1.426, H23 1.010
C11: C5 1.393, H20 1.080, C21 1.390
O14: C2 1.374, C21 1.372
C17: C8 1.330, H13 1.081, C19 1.497
C18: C4 1.386, H7 1.080, C21 1.392
C19: O3 1.447, H6 1.096, N9 1.426, C17 1.497
C21: C11 1.390, O14 1.372, C18 1.392
C26: C4 1.393, C5 1.388, H12 1.079

Double bonds: C1=C2, C8=C17
Aromatic bonds: C4:C18, C4:C26, C5:C11, C5:C26, C11:C21, C18:C21

SMILES: C=C[C@H](N)O/C=C/Oc1ccccc1

Atoms in the order of the SMILES: C8, C17, C19, N9, O3, C1, C2, O14, C21, C11, C5, C26, C4, C18